Bond dissociation enthalpies, calculated (gas phase, 298.15 K, ±1.8 kJ/mol)

**CC=CC(=O)O**

bond	radicals formed	bond dissociation enthalpy (kJ/mol)
C-H	CC=[C]C(=O)O + [H]	473.0
O-H	CC=CC([O])=O + [H]	458.1
C-H	C[C]=CC(=O)O + [H]	454.5
C-O	CC=C[C]=O + [OH]	453.9
C-C	[CH]=CC + O=[C]O	442.9
C-C	[CH3] + [CH]=CC(=O)O	435.1
C-H	[CH2]C=CC(=O)O + [H]	359.4

**CC=CC(C)(C)C**

bond	radicals formed	bond dissociation enthalpy (kJ/mol)
C-H	CC=[C]C(C)(C)C + [H]	453.1
C-H	C[C]=CC(C)(C)C + [H]	450.3
C-H	[CH2]C(C)(C)C=CC + [H]	428.1
C-C	[CH3] + [CH]=CC(C)(C)C	421.9
C-C	[CH]=CC + C[C](C)C	409.1
C-H	[CH2]C=CC(C)(C)C + [H]	366.3
C-C	CC=C[C](C)C + [CH3]	306.6